**Calculated electron affinities of radicals (gas phase, 298.15 K, ±2 kJ/mol)**

radical	anion	electron affinity (kJ/mol)
CCC1=N[N]C(SC)=C1	CCc1cc(SC)[n-]n1	260